Electron affinities of radicals (calculated, isolated molecules, 298.15 K, ±2 kJ/mol)

{"radical": "[O]CCOC(=O)NCc1ccccc1", "anion": "O=C(NCc1ccccc1)OCC[O-]", "electron_affinity_kj_per_mol": 204}
{"radical": "O=C([N]Cc1ccccc1)OCC1CC1", "anion": "O=C([N-]Cc1ccccc1)OCC1CC1", "electron_affinity_kj_per_mol": 275}
{"radical": "O=C([N]Cc1ccccc1)OCCO", "anion": "O=C([N-]Cc1ccccc1)OCCO", "electron_affinity_kj_per_mol": 304}